# Computed bond dissociation enthalpy by substituent (gas phase, 298.15 K, machine-learned potential, ±0.5 kcal/mol)

| substituent | molecule | product | bond dissociation enthalpy (kcal/mol) |
| --- | --- | --- | --- |
| fluoro | FN1CCN(F)CC1 | FN1[CH]CN(F)CC1 + [H] | 97.5 |
| mercapto | FN1CCN(S)CC1 | FN1[CH]CN(S)CC1 + [H] | 97.4 |
| hydroxy | ON1CCN(F)CC1 | ON1C[CH]N(F)CC1 + [H] | 97.5 |
| phenyl | FN1CCN(c2ccccc2)CC1 | FN1[CH]CN(c2ccccc2)CC1 + [H] | 97.5 |
| carboxy | O=C(O)N1CCN(F)CC1 | O=C(O)N1C[CH]N(F)CC1 + [H] | 97.4 |
| carbamoyl | NC(=O)N1CCN(F)CC1 | NC(=O)N1C[CH]N(F)CC1 + [H] | 97.5 |
| bromo | FN1CCN(Br)CC1 | FN1[CH]CN(Br)CC1 + [H] | 97.3 |
| cyano | N#CN1CCN(F)CC1 | N#CN1C[CH]N(F)CC1 + [H] | 97.6 |